Geometry of C[C@@H]1N[C@@H](C(F)(F)F)[C@@H]2[C@H]([N+](=O)[O-])NCS[C@@H]2N1, C8H13F3N4O2S, computed (isolated molecules, Å, at the energy minimum):

31
C8H13F3N4O2S
H 1.1514 -1.2385 0.6667
N -1.7267 -0.4823 2.3497
F -0.1475 2.3628 -2.8694
H 3.3561 -1.4595 -1.2276
F -0.8927 0.3471 -2.9705
H 3.5118 0.2687 -1.5741
N 0.1201 1.0096 2.0051
C -0.5890 -1.2395 -0.3909
C -1.2152 0.5177 1.4573
H 1.6226 1.6888 -1.1900
H -2.1637 0.1965 -0.3754
H -0.5074 2.2142 -0.3274
N 0.8526 -1.3748 -0.2937
H -1.8237 -2.4877 2.8443
H -0.8541 -1.4308 -1.4312
F -2.1390 1.9125 -2.1729
O 0.9293 0.1808 2.3876
C -1.1230 0.1651 -0.0447
C -0.3344 1.2463 -0.8063
H -0.2139 -1.8973 2.4490
H 3.2716 -0.2730 0.0913
C 3.0090 -0.4680 -0.9481
C -1.2621 -1.8420 2.1744
S -1.4932 -2.5198 0.5086
C -0.8807 1.4543 -2.2168
N 1.0789 0.9684 -0.7360
H -1.8403 1.4016 1.5489
H -2.7355 -0.4428 2.3427
H 1.2435 -0.6151 -2.1581
O 0.2849 2.2169 2.0288
C 1.5104 -0.3804 -1.1214

Rotational constants (GHz): 0.514, 0.327, 0.314